**Electron affinities of radicals, calculated (isolated molecules, 298.15 K, ±0.5 kcal/mol)**

radical: anion | electron affinity (kcal/mol)
CC(C)(C)C[N]c1cccc(CN)c1: CC(C)(C)C[N-]c1cccc(CN)c1 | 42.5
CC(C)(C)CNc1cccc(C[NH])c1: CC(C)(C)CNc1cccc(C[NH-])c1 | 22.6
[NH]Cc1n[nH]nc1NN: [NH-]Cc1n[nH]nc1NN | 34.2
NCC1=N[N]N=C1NN: NCc1n[n-]nc1NN | 59.5
NCc1n[nH]nc1[N]N: NCc1n[nH]nc1[N-]N | 28.8
[NH]Nc1n[nH]nc1CN: [NH-]Nc1n[nH]nc1CN | 19.3